**Conformers (computed, gas phase, atoms numbered as in the SMILES, hydrogens last, ±0.4 kJ/mol)**

**c1coc([C@@H]2N[C@H]2[C@H]2CO2)c1**

conformer: shape | energy above the lowest (kJ/mol)
- 1: O3-C4-C5-N6 176°; N6-C7-C8-C9 -45° | 0.00
- 2: O3-C4-C5-N6 -95°; N6-C7-C8-C9 -44° | 5.18
- 3: O3-C4-C5-N6 38°; N6-C7-C8-C9 50° | 7.93
- 4: O3-C4-C5-N6 39°; N6-C7-C8-C9 71° | 8.13

**c1csc([C@@H]2N[C@@H]2C2CCC2)c1**

- 1: S3-C4-C5-N6 166°; N6-C7-C8-C9 -164° | 0.00
- 2: S3-C4-C5-N6 150°; N6-C7-C8-C9 80° | 1.35
- 3: S3-C4-C5-N6 165°; N6-C7-C8-C9 -170° | 3.88
- 4: S3-C4-C5-N6 -9°; N6-C7-C8-C9 -170° | 4.15
- 5: S3-C4-C5-N6 -38°; N6-C7-C8-C9 -168° | 7.60

**c1csc([C@@H]2N[C@H]2C2CCC2)c1**

- 1: S3-C4-C5-N6 -88°; N6-C7-C8-C9 -67° | 0.00
- 2: S3-C4-C5-N6 178°; N6-C7-C8-C9 42° | 1.83
- 3: S3-C4-C5-N6 -83°; N6-C7-C8-C9 -91° | 2.94
- 4: S3-C4-C5-N6 128°; N6-C7-C8-C9 -90° | 4.13

**c1csc([C@@H]2N[C@@H]2[C@@H]2CO2)c1**

- 1: S3-C4-C5-N6 166°; N6-C7-C8-C9 175° | 0.00
- 2: S3-C4-C5-N6 170°; N6-C7-C8-C9 172° | 0.02
- 3: S3-C4-C5-N6 -7°; N6-C7-C8-C9 174° | 0.15
- 4: S3-C4-C5-N6 143°; N6-C7-C8-C9 55°; hydrogen bond N6-H···O10 2.26 Å | 3.56